## Geometry and vibrations, calculated (gas phase, Å, at the energy minimum)

### O=C(/C=C/c1cccs1)C[C@@H]1CO1, C10H10O2S

23
C10H10O2S
H -1.529 -3.638 2.134
C -0.423 2.692 0.646
C -1.546 -2.980 1.276
C 1.154 4.275 0.063
C -0.317 -2.728 0.528
H -0.513 4.793 1.332
S 1.724 2.872 -0.732
C 1.093 -0.235 -1.147
C 0.911 -1.672 -1.392
C 0.003 4.038 0.762
H -0.420 -3.292 -1.518
H 0.593 -3.210 0.869
C 0.243 0.522 -0.429
O 1.787 -2.315 -1.943
H 1.696 5.201 -0.027
H -1.303 2.284 1.122
H -2.497 -2.883 0.766
H -0.636 0.069 0.013
C -0.359 -2.374 -0.935
H -1.246 -1.771 -1.127
C 0.410 1.927 -0.136
O -0.827 -1.753 1.443
H 2.003 0.178 -1.567

Harmonic vibrations (cm^-1): 34, 42, 63, 82, 109, 151, 168, 201, 313, 328, 360, 408, 469, 494, 558, 581, 634, 682, 717, 719, 768, 795, 831, 855, 870, 878, 896, 921, 958, 970, 1001, 1065, 1097, 1100, 1110, 1161, 1172, 1205, 1230, 1254, 1281, 1292, 1305, 1326, 1345, 1397, 1445, 1466, 1470, 1534, 1557, 1669, 1714, 3061, 3114, 3119, 3143, 3166, 3178, 3210, 3212, 3229, 3255
Zero-point energy: 111.1 kcal/mol
Entropy at 298.15 K (vibrations below 60 cm^-1 counted as 60): 469.5 J/(mol K)
Rotational constants (GHz): 1.316, 0.363, 0.293

### O=C(/C=C\c1cccs1)C[C@@H]1CO1, C10H10O2S

23
C10H10O2S
C -4.226 0.948 -2.105
C 2.277 0.275 0.680
H 4.424 -1.416 1.216
C 3.644 -1.506 1.960
C 0.818 0.453 0.292
H -5.167 1.059 -2.616
H -1.654 1.963 -0.227
C -3.548 1.886 -1.372
O 2.424 -2.083 1.484
H -3.909 2.890 -1.218
C 2.439 -0.692 1.821
H 2.841 -0.103 -0.175
S -3.392 -0.534 -2.147
C -2.333 1.396 -0.839
C -2.094 0.079 -1.176
C -1.028 -0.856 -0.892
O 0.261 1.520 0.487
C 0.179 -0.736 -0.291
H 3.954 -1.844 2.940
H 2.663 1.252 0.965
H 1.879 -0.460 2.721
H -1.237 -1.856 -1.260
H 0.783 -1.633 -0.247

Harmonic vibrations (cm^-1): 19, 30, 61, 74, 136, 160, 190, 200, 266, 354, 371, 445, 485, 493, 558, 581, 655, 716, 724, 757, 769, 797, 808, 877, 878, 881, 913, 947, 947, 970, 1014, 1058, 1086, 1094, 1105, 1136, 1161, 1170, 1191, 1250, 1266, 1285, 1309, 1313, 1402, 1444, 1446, 1462, 1492, 1533, 1555, 1627, 1733, 3052, 3114, 3119, 3134, 3139, 3183, 3211, 3220, 3252, 3270
Zero-point energy: 111.3 kcal/mol
Entropy at 298.15 K (vibrations below 60 cm^-1 counted as 60): 466.2 J/(mol K)
Rotational constants (GHz): 2.202, 0.286, 0.259

### CC(=O)CC[C@@H](Br)[C@@H]1CO1, C7H11BrO2

21
C7H11BrO2
H -1.171 -0.538 -0.951
H -2.429 0.593 -0.514
C -1.218 -0.006 1.161
C -1.387 0.324 -0.318
C -0.542 1.492 -0.783
O 1.228 -1.109 -0.613
H -1.870 -0.840 1.423
H 0.863 0.502 1.425
O -0.078 2.291 0.003
C 0.217 -0.366 1.508
C -0.316 1.599 -2.265
H -1.250 1.462 -2.809
H 2.658 -2.489 0.145
H 2.838 -0.756 0.735
H 0.129 2.558 -2.509
C 0.773 -1.493 0.694
H 0.210 -2.421 0.716
H 0.358 0.793 -2.561
Br 0.312 -0.908 3.385
H -1.514 0.849 1.767
C 2.190 -1.539 0.361

Harmonic vibrations (cm^-1): 45, 59, 82, 118, 148, 167, 183, 231, 292, 297, 349, 428, 469, 480, 608, 723, 770, 814, 840, 859, 936, 949, 982, 995, 1055, 1098, 1119, 1147, 1163, 1180, 1190, 1214, 1240, 1255, 1284, 1340, 1379, 1384, 1410, 1460, 1464, 1476, 1486, 1488, 1534, 1774, 3035, 3043, 3060, 3090, 3115, 3118, 3119, 3132, 3145, 3164, 3218
Zero-point energy: 107.5 kcal/mol
Entropy at 298.15 K (vibrations below 60 cm^-1 counted as 60): 448.7 J/(mol K)
Rotational constants (GHz): 1.554, 0.535, 0.448

### CN(C)c1cccc(/C=C\CC(=O)O)c1, C12H15NO2

30
C12H15NO2
C -0.935 -1.770 -1.942
C -0.350 0.900 -1.257
O 0.396 0.268 3.048
C 1.018 -1.805 1.971
H 1.363 1.995 0.604
C 0.400 2.488 0.420
N -0.118 2.224 -0.909
H 0.529 3.561 0.533
C -0.499 0.514 -2.599
C 0.626 -0.913 3.118
O 0.526 -1.600 4.273
H -0.370 3.209 -2.744
C -0.148 -2.647 1.530
H -1.164 -2.794 -2.205
H -0.398 1.237 -3.393
H -0.389 -3.487 2.169
H -1.637 -3.217 0.214
H 1.378 -1.177 1.161
H -0.294 2.153 1.186
C -0.469 -0.093 -0.269
H 0.524 4.094 -1.521
C -0.748 -1.419 -0.602
H 1.308 2.764 -2.392
H -0.919 -1.070 -3.965
C 0.366 3.108 -1.949
C -0.797 -0.802 -2.925
C -0.877 -2.471 0.420
H 1.821 -2.459 2.312
H -0.375 0.174 0.772
H 0.231 -0.968 4.941

Harmonic vibrations (cm^-1): 33, 38, 58, 72, 101, 121, 146, 175, 190, 219, 257, 292, 328, 405, 423, 444, 466, 477, 495, 549, 576, 587, 631, 676, 708, 724, 739, 769, 803, 880, 895, 906, 913, 960, 981, 992, 999, 1014, 1050, 1086, 1118, 1129, 1154, 1162, 1185, 1197, 1227, 1244, 1269, 1278, 1308, 1340, 1363, 1380, 1382, 1438, 1451, 1473, 1486, 1488, 1498, 1506, 1516, 1534, 1539, 1622, 1652, 1694, 1808, 2980, 2989, 3067, 3086, 3103, 3136, 3144, 3146, 3150, 3178, 3178, 3194, 3225, 3227, 3770
Zero-point energy: 157.5 kcal/mol
Entropy at 298.15 K (vibrations below 60 cm^-1 counted as 60): 511.2 J/(mol K)
Rotational constants (GHz): 0.872, 0.411, 0.288

### Cc1cccc(/C=C/CCO)c1, C11H14O

26
C11H14O
C -1.646 -2.097 -2.072
H -0.422 -4.404 -1.278
C -1.710 0.226 -1.444
C -2.279 -0.863 -2.095
H -2.091 -2.944 -2.578
H 1.027 -3.635 -0.626
C 1.559 2.507 1.494
O -0.208 2.457 3.172
H 1.593 0.351 1.036
C 0.279 -3.582 -1.415
H 1.071 -1.284 -0.241
H 0.787 -3.738 -2.368
C -0.504 0.091 -0.756
H 1.570 3.342 3.485
H -3.218 -0.747 -2.618
H -2.206 1.188 -1.462
H -0.449 2.203 -0.274
C -0.429 -2.256 -1.402
C 1.085 1.277 0.786
C 0.124 -1.161 -0.752
H -0.578 1.777 2.602
H 2.644 2.599 1.406
H 1.107 3.393 1.049
C 0.050 1.261 -0.063
C 1.193 2.458 2.974
H 1.651 1.579 3.440

Harmonic vibrations (cm^-1): 17, 41, 56, 80, 113, 167, 209, 252, 299, 330, 346, 392, 436, 438, 495, 527, 573, 619, 703, 753, 785, 837, 879, 894, 920, 926, 949, 991, 998, 1012, 1014, 1036, 1065, 1095, 1112, 1133, 1183, 1188, 1208, 1224, 1272, 1307, 1322, 1345, 1350, 1374, 1381, 1418, 1431, 1466, 1480, 1496, 1505, 1520, 1526, 1631, 1656, 1703, 3004, 3036, 3039, 3093, 3105, 3107, 3128, 3135, 3144, 3173, 3174, 3179, 3201, 3799
Zero-point energy: 139.8 kcal/mol
Entropy at 298.15 K (vibrations below 60 cm^-1 counted as 60): 463.6 J/(mol K)
Rotational constants (GHz): 1.961, 0.400, 0.362

### C#C/C=C/C(=O)OCOC(F)(F)F, C7H5F3O3

18
C7H5F3O3
C 1.564 2.999 -3.315
H -0.342 1.122 -1.449
C -1.272 -2.791 0.637
C 1.150 2.346 -2.388
O -0.496 0.132 0.714
F -2.548 -2.933 1.012
F -0.720 -3.985 0.575
H 1.937 3.575 -4.125
H -2.097 -0.665 1.612
C 1.298 1.384 -0.166
C 0.774 0.575 0.944
O -0.567 -2.051 1.513
F -1.291 -2.264 -0.588
C -1.018 -0.722 1.701
H -0.664 -0.435 2.683
H 2.277 1.807 0.002
C 0.631 1.573 -1.314
O 1.385 0.333 1.951

Harmonic vibrations (cm^-1): 20, 25, 52, 101, 112, 122, 150, 204, 226, 340, 391, 406, 445, 449, 503, 547, 609, 650, 654, 657, 674, 726, 752, 857, 867, 886, 992, 1032, 1072, 1109, 1174, 1207, 1249, 1273, 1289, 1322, 1329, 1360, 1461, 1518, 1659, 1800, 2162, 3124, 3195, 3201, 3221, 3461
Zero-point energy: 72.4 kcal/mol
Entropy at 298.15 K (vibrations below 60 cm^-1 counted as 60): 472.1 J/(mol K)
Rotational constants (GHz): 1.464, 0.368, 0.323